## Computed enthalpies of homolysis of ON=C(Cl)CCCl (gas phase, 298.15 K, ±0.019 eV)

bond	radicals formed	enthalpy of homolysis (eV)
C-C	ON=[C]Cl + [CH2]CCl	4.327
C-H	ON=C(Cl)C[CH]Cl + hydrogen atom, [H]	4.254
C-Cl	ON=[C]CCCl + chlorine atom, [Cl]	3.896
C-H	ON=C(Cl)[CH]CCl + hydrogen atom, [H]	3.851
O-H	[O]N=C(Cl)CCCl + hydrogen atom, [H]	3.781
C-Cl	[CH2]CC(Cl)=NO + chlorine atom, [Cl]	3.669
C-C	[CH2]C(Cl)=NO + [CH2]Cl	3.322
N-O	hydroxyl radical, [OH] + [N]=C(Cl)CCCl	2.753